Interaction energies, calculated (isolated molecules, molecules kept rigid in the shapes that they have in contact, zero with the same shapes far apart, ±0.1 kcal/mol)

ammonium ([NH4+]) and ethanol (CCO), H···O:

distance (Å),energy (kcal/mol)
1.16,-11.2
1.36,-23.5
1.56,-26.0
1.76,-24.7
1.96,-22.1
2.26,-17.8
2.56,-14.3
3.06,-10.1
3.56,-7.5
4.56,-4.7
5.56,-3.2
7.56,-1.7

CS/C=C/O and fluorobenzene (Fc1ccccc1), H···C:

distance (Å),energy (kcal/mol)
2.03,-2.5
2.23,-4.6
2.43,-5.1
2.63,-4.8
2.83,-4.2
3.13,-3.3
3.43,-2.5
3.93,-1.5
4.43,-1.0
5.43,-0.4
6.43,-0.2
8.43,-0.1

dimethyl sulfone (CS(C)(=O)=O) and hydrogen fluoride (F), O···H:

distance (Å),energy (kcal/mol)
1.30,-1.8
1.50,-9.4
1.70,-10.9
1.90,-10.1
2.10,-8.6
2.40,-6.2
2.70,-4.4
3.20,-2.4
3.70,-1.3
4.70,-0.4
5.70,-0.1
7.70,0.0